Calculated forces (meV/Å, ±9) and positions (Å), a distorted molecule. Atoms in the order of the SMILES, hydrogens last

## CC(=O)O[C@@H](O)[C@@H](O)CCC(=O)O

Energy above the relaxed shape: 2263 meV

atom Fx Fy Fz x y z
C1 -1309 1259 4714 -0.779 3.404 1.463
C2 -1635 4904 2736 -1.278 1.977 1.716
O3 1165 -620 -1466 -2.135 1.706 2.562
O4 1280 -3920 -1091 -0.617 1.231 0.948
C5 1485 -2440 -4465 -0.903 -0.159 1.201
O6 -3194 1709 3016 -2.138 -0.502 0.731
C7 1382 435 1957 0.047 -1.052 0.259
O8 4871 2682 332 -0.268 -2.495 0.544
C9 1159 -167 2120 -0.065 -0.754 -1.251
C10 -1838 1152 1373 0.967 -1.563 -2.061
C11 -1985 -9177 -6881 2.335 -1.016 -1.804
O12 3023 7680 5666 2.679 -0.178 -1.172
O13 -2007 484 514 3.216 -1.854 -2.560
H14 -281 517 -2258 -0.788 3.679 0.473
H15 -342 -478 -171 0.252 3.545 1.830
H16 1150 -1505 -1752 -1.413 4.141 2.147
H17 347 266 1710 -0.757 -0.474 2.187
H18 1229 -1241 -2442 -2.751 -0.104 1.486
H19 -1730 -1326 -950 1.109 -0.748 0.664
H20 -4369 -351 -585 -1.152 -2.498 0.403
H21 336 541 -370 0.083 0.308 -1.328
H22 -1224 -574 -707 -1.069 -0.917 -1.514
H23 445 -374 -953 0.652 -1.390 -3.067
H24 327 61 -290 0.873 -2.611 -1.778
H25 1715 488 242 4.071 -1.546 -2.348